Computed conformers (gas phase, atoms numbered as in the SMILES, hydrogens last, ±0.1 kcal/mol):

CCc1oc(S)cc1CO

conformer: shape | energy above the lowest (kcal/mol)
1: C1-C2-C3-O4 61°; O4-C5-S6-H16 76°; C7-C8-C9-O10 -65°; C8-C9-O10-H20 -49° | 0.00
2: C1-C2-C3-O4 -68°; O4-C5-S6-H16 76°; C7-C8-C9-O10 74°; C8-C9-O10-H20 -173° | 1.02
3: C1-C2-C3-O4 -68°; O4-C5-S6-H16 75°; C7-C8-C9-O10 -68°; C8-C9-O10-H20 173° | 1.16
4: C1-C2-C3-O4 132°; O4-C5-S6-H16 -78°; C7-C8-C9-O10 130°; C8-C9-O10-H20 -54° | 1.40
5: C1-C2-C3-O4 64°; O4-C5-S6-H16 -174°; C7-C8-C9-O10 -62°; C8-C9-O10-H20 -48° | 1.82

COc1ccc([C@@H]2C(=O)OC[C@H]2CO)cc1

1: C1-O2-C3-C4 -1°; C5-C6-C7-C8 40°; C11-C12-C13-O14 60°; C12-C13-O14-H28 179° | 0.00
2: C1-O2-C3-C4 -179°; C5-C6-C7-C8 46°; C11-C12-C13-O14 59°; C12-C13-O14-H28 176° | 0.06
3: C1-O2-C3-C4 179°; C5-C6-C7-C8 -170°; C11-C12-C13-O14 -64°; C12-C13-O14-H28 176° | 1.01
4: C1-O2-C3-C4 0°; C5-C6-C7-C8 11°; C11-C12-C13-O14 177°; C12-C13-O14-H28 -175° | 1.02
5: C1-O2-C3-C4 1°; C5-C6-C7-C8 -167°; C11-C12-C13-O14 177°; C12-C13-O14-H28 -173° | 1.27